Computed geometry and vibrations (isolated molecules, Å, at the energy minimum)

**OB(O)[C@]1(CC2CCOCC2)CCCC[C@H]1F, C12H22BFO3**

39
OB(O)[C@]1(CC2CCOCC2)CCCC[C@H]1F
H -0.56 -0.63 4.21
C 0.32 -2.24 3.04
C 0.57 0.85 -0.01
H -0.73 -0.65 -2.00
C 0.34 -2.71 1.59
H -0.05 -3.03 3.69
C -0.13 0.16 -2.41
H -1.54 1.72 -1.89
H -1.60 -1.25 2.93
C -0.57 -1.00 3.18
B -1.59 -0.51 0.33
H 1.81 -1.34 0.82
H 1.73 -0.25 -1.42
C -0.07 -0.32 0.78
O -2.52 0.50 0.41
C 0.72 2.88 -2.45
H -2.16 1.33 0.73
H 1.03 -3.55 1.49
H 0.31 -0.22 -3.33
H 1.22 3.70 -2.96
H -2.97 -1.66 -0.37
H -0.10 1.72 0.01
O -2.04 -1.71 -0.14
C 1.00 0.57 -1.46
H 1.46 1.16 0.53
C 0.77 -1.60 0.64
H 1.33 -1.99 3.37
F 1.19 0.46 2.66
C -1.01 1.34 -2.77
H 2.43 2.20 -1.35
O -0.26 2.39 -3.36
H 0.71 -1.96 -0.39
H -0.70 1.00 2.39
C -0.10 0.10 2.26
H 0.22 3.29 -1.57
H -1.76 1.06 -3.51
H -0.64 -3.08 1.31
C 1.70 1.79 -2.06
H 2.25 1.49 -2.95

Harmonic vibrations (cm^-1): 27, 68, 70, 108, 112, 135, 156, 178, 195, 232, 244, 292, 308, 320, 345, 370, 379, 422, 449, 453, 483, 500, 519, 526, 546, 593, 624, 649, 704, 707, 793, 817, 825, 847, 869, 883, 894, 906, 933, 962, 985, 987, 1005, 1014, 1033, 1037, 1041, 1066, 1068, 1084, 1108, 1110, 1132, 1149, 1163, 1175, 1192, 1216, 1223, 1247, 1268, 1289, 1299, 1308, 1325, 1332, 1347, 1357, 1368, 1370, 1379, 1385, 1391, 1393, 1397, 1402, 1405, 1411, 1424, 1433, 1478, 1484, 1490, 1496, 1499, 1500, 1508, 1512, 1517, 2980, 2992, 3009, 3018, 3020, 3032, 3033, 3040, 3044, 3049, 3054, 3074, 3081, 3082, 3086, 3090, 3093, 3103, 3103, 3105, 3839, 3883
Zero-point energy: 903 kJ/mol
Entropy at 298.15 K (vibrations below 60 cm^-1 counted as 60): 529.2 J/(mol K)
Rotational constants (GHz): 0.828, 0.307, 0.278

**OB(O)[C@]1(CCCN2CCCC2)Cc2nnc(Br)c(F)c21, C13H18BBrFN3O2**

39
OB(O)[C@]1(CCCN2CCCC2)Cc2nnc(Br)c(F)c21
C 1.38 1.70 -3.12
H -1.87 0.47 2.72
C 0.80 1.20 -1.72
C -0.32 -1.24 -2.49
C -1.31 -0.97 4.25
C -0.49 -1.68 2.08
O 0.02 3.27 -0.53
C -1.01 -2.23 3.40
H 0.95 2.61 -3.52
H -1.90 -2.85 3.26
C 1.89 0.92 -0.68
H -0.66 -0.93 5.12
C 0.84 0.42 -3.70
H 2.47 1.78 -3.13
H -1.85 1.28 -2.12
C 1.46 -0.03 0.44
H 0.55 1.48 1.65
C -0.98 0.19 3.30
H 0.28 -2.32 1.63
H -0.60 0.57 0.67
N 0.04 -0.37 2.43
H -0.72 3.85 -0.34
C 0.33 -0.04 -2.48
H 1.20 -1.00 0.00
N 0.13 -1.36 -4.87
F -0.87 -1.80 -1.42
H 2.20 1.88 -0.25
B -0.35 2.19 -1.25
H -0.61 1.08 3.80
H 2.32 -0.21 1.10
H -2.34 -0.92 4.59
N 0.76 -0.17 -4.87
H 2.75 0.49 -1.19
O -1.66 2.06 -1.61
H -0.26 -2.85 3.89
C -0.37 -1.86 -3.75
H -1.31 -1.58 1.35
Br -1.23 -3.52 -3.90
C 0.31 0.48 1.28

Harmonic vibrations (cm^-1): 23, 29, 42, 49, 55, 76, 86, 92, 100, 122, 136, 178, 197, 234, 244, 251, 272, 282, 317, 334, 366, 400, 409, 448, 486, 525, 532, 553, 572, 586, 600, 617, 637, 648, 676, 730, 743, 765, 770, 791, 857, 873, 878, 909, 914, 923, 977, 987, 995, 1004, 1021, 1032, 1045, 1071, 1075, 1089, 1111, 1119, 1127, 1157, 1170, 1191, 1196, 1219, 1232, 1242, 1257, 1267, 1275, 1281, 1290, 1322, 1329, 1341, 1349, 1368, 1374, 1388, 1393, 1398, 1399, 1429, 1436, 1469, 1490, 1493, 1494, 1505, 1510, 1512, 1531, 1598, 1646, 2882, 2914, 2924, 3023, 3040, 3059, 3070, 3072, 3076, 3079, 3089, 3092, 3101, 3113, 3132, 3132, 3848, 3870
Zero-point energy: 820 kJ/mol
Entropy at 298.15 K (vibrations below 60 cm^-1 counted as 60): 629.0 J/(mol K)
Rotational constants (GHz): 0.312, 0.163, 0.119

**OB(O)[C@]1(CCc2ccco2)CC[C@H]2CS[C@H]2S1, C12H17BO3S2**

35
OB(O)[C@]1(CCc2ccco2)CC[C@H]2CS[C@H]2S1
H 0.83 -2.17 -3.12
C 1.02 -1.43 0.76
H 2.17 -3.57 -1.71
C 1.98 -2.40 0.09
H -0.59 1.98 -1.17
C 0.63 -2.03 -2.06
H 0.03 -1.89 0.83
C -0.42 0.59 0.47
H 2.25 -3.20 0.78
C -3.97 3.44 0.60
C -1.92 2.59 0.32
C 0.89 -0.08 0.03
H 1.34 -1.22 1.78
S 0.91 -0.28 -1.80
H -1.26 -0.04 0.17
H 2.91 -1.88 -0.17
S -1.00 -2.75 -1.62
H -3.64 3.59 2.81
H 3.05 0.67 -1.27
O -2.10 2.83 1.65
H -3.17 2.87 -1.43
H 2.99 1.77 1.88
H -0.42 0.64 1.57
O 3.20 1.06 -0.40
C -3.03 2.95 -0.36
C -0.62 2.00 -0.08
H 0.18 -4.89 -1.38
H -4.96 3.82 0.43
C 0.17 -3.93 -0.86
C 1.39 -3.04 -1.16
H 0.19 2.65 0.26
O 2.19 1.28 1.71
C -3.35 3.35 1.80
H -0.02 -4.10 0.20
B 2.16 0.81 0.43

Harmonic vibrations (cm^-1): 23, 31, 43, 59, 71, 100, 108, 131, 146, 182, 238, 252, 287, 308, 322, 349, 377, 386, 413, 436, 478, 487, 568, 589, 611, 634, 658, 680, 693, 693, 733, 741, 750, 762, 791, 809, 820, 863, 874, 900, 903, 928, 942, 961, 986, 1015, 1023, 1027, 1042, 1058, 1063, 1072, 1099, 1112, 1116, 1152, 1161, 1178, 1195, 1219, 1234, 1239, 1246, 1274, 1280, 1298, 1311, 1335, 1352, 1364, 1383, 1391, 1411, 1425, 1429, 1478, 1488, 1490, 1496, 1506, 1553, 1646, 3025, 3030, 3034, 3039, 3065, 3068, 3076, 3078, 3082, 3088, 3097, 3131, 3256, 3267, 3291, 3750, 3853
Zero-point energy: 745 kJ/mol
Entropy at 298.15 K (vibrations below 60 cm^-1 counted as 60): 564.2 J/(mol K)
Rotational constants (GHz): 0.524, 0.220, 0.180

**OB(O)[C@]1(CCc2ccco2)CC[C@@H]2CS[C@@H]2S1, C12H17BO3S2**

35
OB(O)[C@]1(CCc2ccco2)CC[C@@H]2CS[C@@H]2S1
C -0.49 -0.47 0.14
H -1.64 -0.06 2.45
H -3.81 0.02 -0.08
H 0.94 -2.93 2.57
B -2.00 -0.21 0.57
H -0.26 -5.35 0.76
C 1.25 5.16 -1.15
H 1.69 -3.94 0.52
H 0.66 1.81 1.39
O 2.02 3.19 -0.44
H -0.39 -1.10 -1.91
C -0.40 -1.59 -0.94
H -1.04 -4.38 -0.51
C 0.10 0.83 -0.46
C 0.37 -2.63 1.69
C -0.48 -4.34 0.42
C 0.17 4.42 -0.58
C 0.74 -3.40 0.41
H 1.12 0.64 -0.79
H -0.50 1.08 -1.34
C 0.68 3.24 -0.16
C 0.10 2.04 0.48
H 3.37 4.49 -1.31
C 2.34 4.37 -1.03
H 1.22 6.15 -1.58
C 0.81 -2.50 -0.81
S 0.53 -0.85 1.62
H 0.88 -3.13 -1.71
O -2.93 -0.16 -0.42
H -1.31 -2.19 -0.91
S -1.31 -3.37 1.73
H 1.72 -1.90 -0.77
H -0.86 4.73 -0.49
O -2.39 0.05 1.85
H -0.92 2.28 0.79

Harmonic vibrations (cm^-1): 20, 30, 38, 57, 82, 101, 105, 123, 178, 186, 222, 257, 285, 304, 332, 355, 375, 388, 399, 436, 470, 511, 561, 583, 611, 632, 660, 671, 676, 687, 734, 741, 748, 767, 793, 816, 845, 853, 875, 900, 913, 921, 938, 949, 971, 1017, 1026, 1031, 1038, 1055, 1055, 1075, 1084, 1110, 1114, 1150, 1154, 1178, 1196, 1220, 1232, 1241, 1246, 1277, 1283, 1302, 1311, 1335, 1359, 1370, 1380, 1395, 1409, 1425, 1427, 1476, 1481, 1490, 1493, 1504, 1553, 1645, 3024, 3034, 3038, 3049, 3065, 3071, 3071, 3078, 3093, 3095, 3095, 3132, 3256, 3267, 3292, 3759, 3852
Zero-point energy: 745 kJ/mol
Entropy at 298.15 K (vibrations below 60 cm^-1 counted as 60): 561.8 J/(mol K)
Rotational constants (GHz): 0.761, 0.188, 0.173

**OB(O)[C@]1(CNc2nn[nH]n2)CC[C@H]2CNC[C@H](Br)[C@H]2C[C@@H]1Cl, C12H21BBrClN6O2**

44
OB(O)[C@]1(CNc2nn[nH]n2)CC[C@H]2CNC[C@H](Br)[C@H]2C[C@@H]1Cl
N 3.00 3.81 2.04
H -3.84 2.89 1.50
N 2.17 2.06 1.25
H -2.17 2.85 -1.37
H 1.39 -2.34 0.55
Cl -3.23 -0.58 -0.92
N 3.30 2.72 1.39
C 1.64 -3.60 -1.17
C -0.41 1.13 -0.84
C -2.06 -0.40 0.45
H 3.70 4.50 2.28
C 0.62 0.03 -1.10
O -3.17 2.20 1.56
H -0.51 -1.45 1.42
O -2.70 2.98 -0.59
H -1.01 1.23 -1.75
C 0.79 -3.00 -0.07
C -1.21 -1.66 0.61
H -1.13 0.80 2.52
N -0.10 2.49 1.88
H -2.71 -0.35 1.32
H 0.28 -2.69 -3.22
H 1.34 0.42 -1.83
H 0.38 0.49 1.66
H -1.87 -2.44 1.00
B -2.44 2.10 0.41
C -0.44 -2.25 -0.58
H 1.21 -0.16 -0.20
Br 0.27 -4.45 1.15
N 1.72 3.94 2.37
C -1.33 0.95 0.37
H 1.07 -4.37 -1.69
H -0.65 3.05 2.50
C -0.02 -1.24 -1.67
H 2.67 -1.92 -1.73
H 1.19 -1.21 -3.45
H 0.12 2.08 -0.71
C -0.52 1.11 1.67
H -1.08 -2.99 -1.08
H 2.53 -4.07 -0.75
C 1.23 2.82 1.85
H -0.93 -0.94 -2.19
C 0.87 -1.93 -2.70
N 2.04 -2.60 -2.16

Harmonic vibrations (cm^-1): 20, 32, 39, 53, 59, 74, 86, 111, 115, 137, 157, 170, 190, 219, 224, 255, 262, 285, 305, 315, 334, 348, 375, 394, 409, 422, 454, 456, 475, 519, 522, 553, 555, 566, 592, 616, 651, 677, 711, 716, 731, 740, 760, 773, 780, 827, 858, 890, 910, 925, 928, 975, 983, 999, 1007, 1020, 1030, 1044, 1049, 1069, 1078, 1085, 1107, 1126, 1138, 1151, 1161, 1174, 1177, 1178, 1186, 1210, 1218, 1234, 1255, 1272, 1281, 1285, 1303, 1306, 1330, 1343, 1349, 1353, 1361, 1370, 1373, 1382, 1389, 1398, 1404, 1413, 1421, 1422, 1425, 1455, 1479, 1484, 1492, 1494, 1496, 1498, 1505, 1524, 1638, 2998, 3023, 3026, 3030, 3034, 3042, 3050, 3056, 3057, 3071, 3078, 3080, 3083, 3097, 3110, 3119, 3507, 3633, 3670, 3850, 3884
Zero-point energy: 951 kJ/mol
Entropy at 298.15 K (vibrations below 60 cm^-1 counted as 60): 650.6 J/(mol K)
Rotational constants (GHz): 0.244, 0.129, 0.107

**OB(O)[C@]1(CNc2nn[nH]n2)CC[C@H]2CNC[C@@H](Br)[C@@H]2C[C@H]1Cl, C12H21BBrClN6O2**

44
OB(O)[C@]1(CNc2nn[nH]n2)CC[C@H]2CNC[C@@H](Br)[C@@H]2C[C@H]1Cl
N -5.29 2.43 1.74
O -0.41 2.32 -1.64
C -4.42 0.92 0.50
N -6.18 1.85 0.98
H 4.38 -2.46 0.62
H 2.18 0.31 -1.20
H 1.51 1.93 0.33
H -2.32 0.27 1.63
C -0.37 -0.47 -1.11
N -5.72 0.89 0.18
H 4.88 -2.81 -1.03
H 0.43 -2.40 -1.46
H 0.11 -0.44 1.65
B -1.15 1.94 -0.55
H 4.11 1.12 0.05
H 2.66 -2.26 -1.89
C 2.29 -0.02 -0.16
H 4.64 -0.52 -1.56
H -2.49 2.61 0.76
H -3.77 -0.48 -0.79
O -1.89 2.89 0.06
H -2.12 -1.21 0.72
N 4.65 -0.79 -0.58
H 2.06 1.00 1.71
C -2.22 -0.13 0.62
C 3.78 0.09 0.18
H -0.29 1.24 1.87
H -0.57 3.24 -1.86
C 0.37 -1.71 -0.61
Cl -1.67 -1.02 -2.24
C 2.79 -2.38 -0.81
C 1.51 0.93 0.77
H -7.15 2.11 1.01
C 0.08 0.52 1.14
H 3.91 -0.16 1.24
Br 2.34 -4.27 -0.49
C 1.81 -1.48 -0.07
H 0.27 0.12 -1.76
C -0.94 0.45 -0.02
H 1.84 -1.77 0.99
H -0.24 -2.22 0.13
N -4.15 1.85 1.45
C 4.24 -2.17 -0.43
N -3.47 0.16 -0.07

Harmonic vibrations (cm^-1): 11, 37, 44, 52, 81, 92, 94, 100, 141, 149, 154, 163, 189, 225, 239, 259, 282, 289, 298, 317, 331, 342, 363, 401, 404, 424, 435, 458, 470, 516, 526, 546, 572, 580, 593, 613, 674, 695, 716, 727, 742, 753, 766, 780, 801, 833, 840, 886, 905, 919, 963, 976, 1007, 1018, 1022, 1032, 1043, 1050, 1062, 1077, 1099, 1114, 1123, 1133, 1139, 1142, 1151, 1176, 1176, 1177, 1189, 1193, 1202, 1236, 1253, 1262, 1275, 1294, 1300, 1314, 1319, 1330, 1353, 1362, 1364, 1374, 1374, 1380, 1388, 1395, 1400, 1402, 1414, 1416, 1439, 1463, 1482, 1487, 1488, 1491, 1496, 1497, 1507, 1523, 1654, 3009, 3012, 3015, 3021, 3029, 3038, 3043, 3057, 3057, 3069, 3074, 3083, 3100, 3101, 3111, 3153, 3513, 3654, 3658, 3667, 3843
Zero-point energy: 952 kJ/mol
Entropy at 298.15 K (vibrations below 60 cm^-1 counted as 60): 643.3 J/(mol K)
Rotational constants (GHz): 0.392, 0.095, 0.085